Computed conformers (gas phase, atoms numbered as in the SMILES, hydrogens last, ±0.1 kcal/mol)

**CN(C)[C@@H]1CC[C@H](S(C)(=O)=O)C1**

conformer: shape, relative energy (kcal/mol)
1: C1-N2-C4-C5 177°; C6-C7-S8-C9 -178°, 0.00
2: C1-N2-C4-C5 -62°; C6-C7-S8-C9 66°, 0.31
3: C1-N2-C4-C5 178°; C6-C7-S8-C9 -56°, 0.47
4: C1-N2-C4-C5 -78°; C6-C7-S8-C9 180°, 0.98
5: C1-N2-C4-C5 64°; C6-C7-S8-C9 -180°, 1.31

**CN(C)[C@@H]1CC[C@@H]([S@@](C)=O)C1**

1: C1-N2-C4-C5 -61°; C6-C7-S8-C9 -63°, 0.00
2: C1-N2-C4-C5 -57°; C6-C7-S8-C9 -171°, 0.81
3: C1-N2-C4-C5 178°; C6-C7-S8-C9 68°, 1.79
4: C1-N2-C4-C5 65°; C6-C7-S8-C9 -63°, 1.88
5: C1-N2-C4-C5 49°; C6-C7-S8-C9 -64°, 1.95

**CN(C)[C@@H]1CC[C@@H]([S@](C)=O)C1**

1: C1-N2-C4-C5 -57°; C6-C7-S8-C9 -174°, 0.00
2: C1-N2-C4-C5 -62°; C6-C7-S8-C9 -74°, 0.32
3: C1-N2-C4-C5 -71°; C6-C7-S8-C9 -73°, 1.38
4: C1-N2-C4-C5 179°; C6-C7-S8-C9 64°, 1.94
5: C1-N2-C4-C5 -75°; C6-C7-S8-C9 -177°, 2.12

**CN(C)[C@@H]1CC[C@H]([S@@](C)=O)C1**

1: C1-N2-C4-C5 177°; C6-C7-S8-C9 -179°, 0.00
2: C1-N2-C4-C5 -62°; C6-C7-S8-C9 70°, 0.49
3: C1-N2-C4-C5 169°; C6-C7-S8-C9 78°, 0.56
4: C1-N2-C4-C5 -78°; C6-C7-S8-C9 177°, 0.74
5: C1-N2-C4-C5 180°; C6-C7-S8-C9 -54°, 0.83

**CN(C)[C@@H]1CC[C@H]([S@](C)=O)C1**

1: C1-N2-C4-C5 -59°; C6-C7-S8-C9 173°, 0.00
2: C1-N2-C4-C5 -61°; C6-C7-S8-C9 67°, 0.37
3: C1-N2-C4-C5 -60°; C6-C7-S8-C9 -57°, 1.39
4: C1-N2-C4-C5 55°; C6-C7-S8-C9 68°, 1.89
5: C1-N2-C4-C5 -169°; C6-C7-S8-C9 173°, 1.92

**CN(C)[C@@H]1CC[C@H]([SiH3])C1**

1: C1-N2-C4-C5 -61°, 0.00
2: C1-N2-C4-C5 -173°, 1.50
3: C1-N2-C4-C5 -164°, 1.97
4: C1-N2-C4-C5 -68°, 2.11